Geometry and vibrations, computed (gas phase, Å, at the energy minimum)

**C[C@@H]1CC[C@H](N)[C@H](S)O1, C6H13NOS**

22
C6H13NOS
H 0.191 1.923 0.647
H 2.116 -1.543 0.090
C -0.128 0.782 -1.142
C 1.121 -1.119 -0.049
O -0.600 0.090 1.129
C -0.554 1.218 0.251
H -0.725 -1.860 -0.498
H 1.400 0.266 1.571
H 0.491 -2.642 -1.260
C -1.925 1.849 0.282
S 0.654 -1.680 2.638
H -2.185 2.136 1.299
H 1.994 0.692 -0.808
H -2.668 1.138 -0.077
C 0.678 -0.505 1.279
H 1.437 -0.404 -2.064
H 0.199 -2.692 1.887
H -1.951 2.733 -0.353
H -0.921 0.163 -1.568
N 0.218 -2.212 -0.388
H -0.027 1.659 -1.783
C 1.185 0.009 -1.085

Harmonic vibrations (cm^-1): 109, 164, 202, 226, 228, 246, 285, 333, 360, 375, 402, 484, 490, 546, 699, 766, 819, 841, 870, 910, 928, 953, 985, 994, 1039, 1067, 1088, 1119, 1167, 1186, 1203, 1229, 1244, 1312, 1336, 1339, 1348, 1384, 1394, 1405, 1424, 1426, 1484, 1492, 1495, 1507, 1645, 2687, 2964, 3003, 3022, 3033, 3045, 3072, 3074, 3085, 3124, 3135, 3508, 3599
Zero-point energy: 501.8 kJ/mol
Entropy at 298.15 K (vibrations below 60 cm^-1 counted as 60): 393.7 J/(mol K)
Rotational constants (GHz): 1.985, 1.103, 0.830

**C[C@@]1(CS[C@@H]2C[C@@H]3CCC[C@H]3CCCN2)CCON1C(=O)O, C16H28N2O3S**

50
C16H28N2O3S
O -2.384 0.623 -1.068
H -3.150 2.905 -0.913
N -1.868 1.412 0.982
H 1.585 -4.882 1.549
C 2.013 -2.333 -0.674
H -0.440 3.426 2.351
C -2.212 2.388 2.957
H -0.679 2.710 -1.225
H 2.547 1.380 -1.478
H 0.408 -4.465 0.306
H 0.049 -2.753 2.071
N 2.033 0.517 -1.382
C 0.950 -1.793 0.318
H 0.865 0.876 -3.132
H -3.298 2.514 2.932
C 0.978 -2.767 1.500
H 2.878 -1.674 -0.649
H -0.310 4.160 -0.294
S 1.082 2.371 0.363
O -1.855 1.139 2.363
C 2.397 -3.734 -0.142
C 1.004 0.687 -0.353
H 0.415 -0.113 1.543
H -1.917 4.409 2.176
H -2.940 -1.263 0.052
C 1.144 -0.346 0.763
C -1.686 2.843 0.680
H -2.767 4.480 -0.198
H -3.794 3.339 0.678
C 1.525 0.113 -2.693
H 0.841 -3.277 -2.198
O -2.672 -0.672 0.765
C -2.932 3.425 0.016
C -0.470 3.083 -0.223
C 1.511 -2.414 -2.121
H -1.865 2.347 3.984
H 2.140 -0.239 1.203
H 0.443 -1.414 -3.685
H -0.040 -1.881 -0.145
H 1.792 -2.495 2.179
C -1.497 3.409 2.094
C 1.289 -4.107 0.844
H 2.390 0.013 -3.351
C -2.333 0.472 0.142
H 2.363 -2.631 -2.772
C 0.758 -1.200 -2.660
H 2.516 -4.460 -0.948
H 3.348 -3.685 0.392
H -0.169 -1.059 -2.100
H 0.012 0.614 -0.802

Harmonic vibrations (cm^-1): 19, 23, 40, 60, 77, 90, 115, 128, 138, 156, 169, 198, 216, 232, 242, 246, 257, 281, 292, 316, 332, 337, 352, 374, 378, 400, 444, 472, 506, 526, 533, 534, 540, 557, 607, 620, 652, 689, 701, 746, 757, 781, 804, 820, 834, 856, 882, 890, 908, 915, 937, 938, 940, 963, 968, 983, 991, 1008, 1018, 1033, 1042, 1059, 1078, 1082, 1092, 1109, 1122, 1124, 1142, 1156, 1163, 1176, 1183, 1196, 1215, 1222, 1244, 1248, 1256, 1262, 1268, 1274, 1281, 1298, 1300, 1307, 1316, 1320, 1329, 1342, 1346, 1350, 1356, 1372, 1381, 1385, 1392, 1397, 1404, 1410, 1413, 1455, 1477, 1484, 1484, 1493, 1495, 1496, 1497, 1501, 1508, 1512, 1513, 1519, 1528, 1755, 2943, 2995, 2998, 3015, 3021, 3029, 3030, 3036, 3039, 3042, 3044, 3052, 3054, 3064, 3075, 3076, 3081, 3082, 3089, 3095, 3103, 3115, 3117, 3134, 3146, 3149, 3550, 3799
Zero-point energy: 1154.0 kJ/mol
Entropy at 298.15 K (vibrations below 60 cm^-1 counted as 60): 632.0 J/(mol K)
Rotational constants (GHz): 0.436, 0.187, 0.168

**C[C@@]1(CS[C@H]2C[C@@H]3CCC[C@@H]3CCCN2)CCON1C(=O)O, C16H28N2O3S**

50
C16H28N2O3S
C -3.497 0.913 0.900
C -1.420 -2.211 -2.420
H -2.212 -1.820 -3.064
C -1.801 -1.988 -0.949
H -0.439 -1.560 2.881
H 0.420 -0.542 -0.760
C 2.022 1.915 0.171
H -0.833 1.209 0.245
C 0.728 -0.346 2.133
O 2.534 -1.419 1.040
C -3.392 1.473 -0.532
H -2.878 1.488 1.588
H 0.074 -1.873 -3.911
C -2.700 -0.782 -0.685
H -0.855 2.155 -1.240
C 2.660 0.969 1.194
C 0.223 0.315 -1.402
H 4.020 0.332 -0.367
S 1.788 1.261 -1.494
H -3.682 -1.268 1.207
H 4.139 -1.124 2.316
H -0.904 -1.946 -0.326
H 0.637 0.216 -3.409
H -4.519 0.961 1.273
H 0.721 -2.087 -2.284
C 3.901 -1.066 1.251
C 3.985 0.352 0.720
N 1.836 -0.243 1.372
C -0.086 -1.616 -2.863
C -2.978 -0.539 0.805
H -2.049 -0.639 1.368
O 0.068 0.612 2.492
H 1.072 2.278 0.561
H -4.342 1.342 -1.054
H -3.151 2.536 -0.552
H 4.837 0.905 1.109
H 2.676 2.780 0.047
C -0.933 1.139 -0.841
H -2.407 0.647 -2.299
H -2.350 -2.865 -0.598
H 3.335 1.060 3.249
H 3.491 2.575 2.351
N -0.034 -0.162 -2.756
H 4.493 -1.787 0.696
H 1.900 2.041 2.921
O 0.390 -1.623 2.394
H -3.660 -1.006 -1.167
C -2.321 0.613 -1.214
C 2.852 1.708 2.517
H -1.359 -3.285 -2.611

Harmonic vibrations (cm^-1): 11, 28, 50, 59, 67, 99, 103, 118, 132, 152, 158, 192, 203, 215, 231, 251, 256, 282, 286, 310, 336, 342, 359, 383, 385, 396, 449, 475, 498, 514, 538, 545, 566, 590, 606, 642, 651, 666, 703, 751, 758, 778, 790, 804, 822, 828, 871, 881, 906, 911, 932, 938, 955, 965, 984, 986, 989, 1010, 1024, 1036, 1038, 1044, 1053, 1077, 1102, 1107, 1122, 1130, 1146, 1167, 1176, 1177, 1194, 1207, 1221, 1224, 1233, 1245, 1250, 1254, 1256, 1274, 1283, 1290, 1296, 1298, 1314, 1322, 1330, 1337, 1340, 1355, 1358, 1379, 1380, 1387, 1400, 1404, 1409, 1410, 1413, 1455, 1482, 1486, 1486, 1493, 1496, 1497, 1498, 1504, 1510, 1512, 1516, 1520, 1522, 1759, 2953, 2983, 3020, 3020, 3027, 3028, 3039, 3041, 3047, 3055, 3058, 3061, 3070, 3072, 3075, 3077, 3082, 3088, 3090, 3099, 3111, 3114, 3118, 3136, 3147, 3155, 3540, 3793
Zero-point energy: 1154.4 kJ/mol
Entropy at 298.15 K (vibrations below 60 cm^-1 counted as 60): 635.5 J/(mol K)
Rotational constants (GHz): 0.386, 0.213, 0.191

**CSC/C=N\CC(C)=O, C6H11NOS**

20
C6H11NOS
H 1.309 -0.875 -2.193
H 0.240 1.928 -1.428
H 1.449 0.021 0.959
C -1.490 -0.513 1.067
H -1.098 1.097 -0.252
C 0.622 -0.205 -1.681
H -2.010 -2.511 0.503
H -2.291 -0.070 -0.832
C -1.317 0.034 -0.345
C 1.776 1.059 0.941
C 1.029 1.239 -1.712
H 1.365 1.496 -2.717
C -1.407 -2.000 1.252
O -1.704 0.251 1.982
N -0.365 -0.757 -1.097
H 0.947 1.715 1.197
H 2.570 1.189 1.672
S 2.484 1.486 -0.659
H -0.380 -2.324 1.088
H -1.728 -2.259 2.256

Harmonic vibrations (cm^-1): 30, 43, 75, 94, 134, 171, 205, 225, 264, 333, 403, 488, 502, 556, 588, 704, 754, 801, 856, 897, 930, 972, 984, 1016, 1030, 1068, 1094, 1200, 1228, 1242, 1274, 1339, 1359, 1399, 1419, 1462, 1464, 1474, 1476, 1488, 1491, 1707, 1773, 3026, 3043, 3053, 3073, 3097, 3107, 3124, 3132, 3141, 3149, 3169
Zero-point energy: 431.4 kJ/mol
Entropy at 298.15 K (vibrations below 60 cm^-1 counted as 60): 438.5 J/(mol K)
Rotational constants (GHz): 2.289, 0.786, 0.676

**C[Si](C)(C)[C@@H](CN)CCO, C7H19NOSi**

29
C7H19NOSi
H -2.102 0.315 0.485
H 0.915 -2.978 0.844
H 2.565 1.248 1.241
H -1.906 -1.707 1.813
H 2.530 2.662 0.191
H -1.808 -0.691 -0.928
H 0.463 1.267 -2.474
H 0.233 2.928 -1.935
N -2.083 -1.783 0.819
H -3.087 -1.856 0.708
C -0.069 -0.405 0.307
C -1.579 -0.581 0.134
H -1.119 1.800 -1.907
H 1.838 -1.040 -0.458
H -0.128 3.536 1.124
Si 0.417 1.400 0.005
H 1.557 -3.332 -0.759
C 0.791 -1.345 -0.554
C -0.045 1.892 -1.738
H 2.838 1.069 -0.492
C 2.258 1.607 0.257
C 0.742 -2.835 -0.232
H -0.287 2.195 2.253
H -1.554 2.509 1.067
O -0.442 -3.478 -0.643
H 0.169 -0.592 1.366
C -0.475 2.506 1.224
H 0.525 -1.220 -1.608
H -1.156 -3.087 -0.108

Harmonic vibrations (cm^-1): 24, 55, 88, 122, 129, 151, 163, 171, 188, 198, 218, 239, 261, 276, 301, 315, 389, 418, 472, 626, 677, 693, 697, 718, 762, 775, 792, 814, 859, 860, 869, 881, 924, 957, 1004, 1049, 1086, 1100, 1137, 1142, 1189, 1271, 1287, 1288, 1294, 1296, 1339, 1346, 1385, 1405, 1428, 1458, 1460, 1462, 1467, 1473, 1474, 1479, 1507, 1512, 1518, 1650, 2962, 2972, 2999, 3013, 3026, 3026, 3027, 3060, 3070, 3075, 3104, 3106, 3107, 3111, 3112, 3116, 3493, 3534, 3578
Zero-point energy: 676.4 kJ/mol
Entropy at 298.15 K (vibrations below 60 cm^-1 counted as 60): 498.3 J/(mol K)
Rotational constants (GHz): 1.597, 0.658, 0.564

**O=[N+]([O-])c1nccc(Cl)c1S(=O)(=O)c1nc[nH]n1, C7H4ClN5O4S**

22
C7H4ClN5O4S
C 2.577 -1.684 0.172
C 1.876 -0.751 -0.590
C -0.603 3.074 0.889
N 0.051 2.101 0.289
C -0.097 -1.725 0.279
O 0.211 0.724 -2.702
Cl 2.803 0.377 -1.478
H -2.616 3.744 0.698
N 0.538 -2.616 1.001
N -2.086 2.167 -0.483
H -0.213 3.742 1.636
C 0.477 -0.772 -0.572
H 2.390 -3.340 1.523
H 3.655 -1.680 0.160
N -1.559 -1.745 0.516
O -2.008 -0.748 1.064
C 1.873 -2.598 0.932
O -2.165 -2.746 0.207
O -1.767 -0.483 -1.836
C -0.904 1.590 -0.528
S -0.565 0.243 -1.611
N -1.867 3.127 0.434

Harmonic vibrations (cm^-1): 34, 42, 44, 71, 92, 151, 167, 170, 196, 211, 237, 265, 297, 351, 362, 399, 413, 431, 499, 507, 586, 594, 630, 653, 680, 734, 743, 767, 785, 800, 860, 875, 904, 983, 998, 999, 1064, 1110, 1142, 1175, 1188, 1205, 1248, 1271, 1289, 1336, 1383, 1413, 1420, 1427, 1474, 1478, 1532, 1583, 1615, 1625, 3199, 3227, 3277, 3663
Zero-point energy: 346.1 kJ/mol
Entropy at 298.15 K (vibrations below 60 cm^-1 counted as 60): 521.5 J/(mol K)
Rotational constants (GHz): 0.473, 0.382, 0.282